# Isomers of C7H14N2O3 (computed, gas phase, 298.15 K, ±0.2 kcal/mol)

isomer                ΔH relative to the lowest isomer listed (kcal/mol)
CO/C(CCO)=N/CNC(C)=O  0.0
CO/C(CCO)=N\CNC(C)=O  2.6